## Computed conformers (isolated molecules, atoms numbered as in the SMILES, hydrogens last, from a machine-learned potential, ±0.4 kJ/mol)

### C[C@@H]1CCCC[C@@H]2[C@@H]1CCS[C@@]1(O[C@@H]3CCCNCC3)N[C@@]21O

| conformer | shape | ΔE (kJ/mol) |
| --- | --- | --- |
| 1 | S11-C12-O13-C14 67°; C12-O13-C14-C15 -153°; N21-C22-O23-H55 -58°; hydrogen bond O23-H···O13 2.10 Å | 0.00 |
| 2 | S11-C12-O13-C14 72°; C12-O13-C14-C15 -138°; N21-C22-O23-H55 -59°; hydrogen bond O23-H···O13 2.11 Å | 1.10 |
| 3 | S11-C12-O13-C14 -59°; C12-O13-C14-C15 -54°; N21-C22-O23-H55 -54°; hydrogen bond O23-H···N18 1.97 Å; hydrogen bond O23-H···O13 2.27 Å | 3.23 |
| 4 | S11-C12-O13-C14 75°; C12-O13-C14-C15 -138°; N21-C22-O23-H55 -59°; hydrogen bond O23-H···O13 2.07 Å | 3.28 |
| 5 | S11-C12-O13-C14 74°; C12-O13-C14-C15 -133°; N21-C22-O23-H55 -58°; hydrogen bond O23-H···O13 2.05 Å | 3.49 |

### C[C@@H]1CCCC[C@@H]2[C@H]1CCS[C@]1(O[C@@H]3CCCNCC3)N[C@@]21O

| conformer | shape | ΔE (kJ/mol) |
| --- | --- | --- |
| 1 | S11-C12-O13-C14 -73°; C12-O13-C14-C15 -114°; N21-C22-O23-H55 -40° | 0.00 |
| 2 | S11-C12-O13-C14 -103°; C12-O13-C14-C15 -178°; N21-C22-O23-H55 -46° | 0.15 |
| 3 | S11-C12-O13-C14 -80°; C12-O13-C14-C15 -131°; N21-C22-O23-H55 -47° | 5.71 |
| 4 | S11-C12-O13-C14 -78°; C12-O13-C14-C15 -127°; N21-C22-O23-H55 -44° | 7.28 |

### C[C@@H]1CCCC[C@@H]2[C@H]1CCS[C@]1(O[C@@H]3CCCNCC3)N[C@]21O

| conformer | shape | ΔE (kJ/mol) |
| --- | --- | --- |
| 1 | S11-C12-O13-C14 -59°; C12-O13-C14-C15 -68°; N21-C22-O23-H55 57°; hydrogen bond O23-H···O13 2.06 Å | 0.00 |
| 2 | S11-C12-O13-C14 -71°; C12-O13-C14-C15 -95°; N21-C22-O23-H55 56°; hydrogen bond O23-H···O13 2.11 Å | 6.64 |
| 3 | S11-C12-O13-C14 -67°; C12-O13-C14-C15 -114°; N21-C22-O23-H55 69°; hydrogen bond O23-H···O13 2.03 Å | 10.77 |
| 4 | S11-C12-O13-C14 -59°; C12-O13-C14-C15 -66°; N21-C22-O23-H55 69°; hydrogen bond O23-H···O13 2.00 Å | 10.87 |
| 5 | S11-C12-O13-C14 -87°; C12-O13-C14-C15 -159°; N21-C22-O23-H55 70°; hydrogen bond O23-H···O13 2.00 Å | 17.49 |

### C[C@@H]1CCCC[C@@H]2C[C@H](N)CC[C@](O)(Sc3ccccc3)C[C@H]2C1

| conformer | shape | ΔE (kJ/mol) |
| --- | --- | --- |
| 1 | C8-C9-N10-H41 -69°; C12-C13-O14-H47 -60°; C12-C13-S15-C16 -173°; C13-S15-C16-C17 136° | 0.00 |
| 2 | C8-C9-N10-H41 171°; C12-C13-O14-H47 -55°; C12-C13-S15-C16 65°; C13-S15-C16-C17 81° | 0.95 |
| 3 | C8-C9-N10-H41 53°; C12-C13-O14-H47 -177°; C12-C13-S15-C16 46°; C13-S15-C16-C17 76° | 3.33 |
| 4 | C8-C9-N10-H41 62°; C12-C13-O14-H47 -176°; C12-C13-S15-C16 49°; C13-S15-C16-C17 76° | 6.18 |
| 5 | C8-C9-N10-H41 52°; C12-C13-O14-H47 -63°; C12-C13-S15-C16 -166°; C13-S15-C16-C17 116° | 8.40 |

### C[C@@H]1CCCC[C@H]2C[C@H](N)CC[C@@](O)(Sc3ccccc3)C[C@@H]2C1

| conformer | shape | ΔE (kJ/mol) |
| --- | --- | --- |
| 1 | C8-C9-N10-H41 56°; C12-C13-O14-H47 51°; C12-C13-S15-C16 -63°; C13-S15-C16-C17 -83° | 0.00 |
| 2 | C8-C9-N10-H41 -172°; C12-C13-O14-H47 64°; C12-C13-S15-C16 171°; C13-S15-C16-C17 -138° | 3.44 |
| 3 | C8-C9-N10-H41 59°; C12-C13-O14-H47 -177°; C12-C13-S15-C16 -162°; C13-S15-C16-C17 78° | 4.27 |
| 4 | C8-C9-N10-H41 178°; C12-C13-O14-H47 57°; C12-C13-S15-C16 173°; C13-S15-C16-C17 -113° | 4.33 |

### C[C@@H]1CCCC[C@@H]2C[C@@H]2C1

| conformer | shape | ΔE (kJ/mol) |
| --- | --- | --- |
| 1 | differs in other angles | 0.00 |
| 2 | differs in other angles | 27.55 |